Calculated bonds broken and formed (isolated molecules, 298.15 K, bond dissociation enthalpies in kJ/mol, machine-learned potential, ±1.8 kJ/mol)

O=CCNCC=O + [H][H] → C=O + CNCC=O: ΔH -8 kJ/mol
  broken: C-C in O=CCNCC=O 311, H-H in [H][H] 435
  formed: C-H in C=O 368, C-H in CNCC=O 386